Bonds broken and formed (computed, isolated molecules, 298.15 K, bond dissociation enthalpies in kJ/mol, ±3 kJ/mol)

CC(=O)Nc1ccc(NC(C)=O)nn1 + F -> CC(=O)NF + CC(=O)Nc1cccnn1
Broken: N-C in CC(=O)Nc1ccc(NC(C)=O)nn1 468.9, F-H in F 570.3
Formed: N-F in CC(=O)NF 300.9, C-H in CC(=O)Nc1cccnn1 460.2
ΔH = 1039.2 - 761.1 = 278.1 kJ/mol